Bond strengths (computed, gas phase, 298.15 K, from a machine-learned potential, ±0.02 eV)

CNc1nnc(NO)o1

bond: radicals formed; bond dissociation enthalpy (eV)
- C-N: [CH3] (methyl radical) + [NH]c1nnc(NO)o1; 3.061
- C-N: C[NH] + ONc1nn[c]o1; 4.941
- C-N: CNc1nn[c]o1 + [NH]O; 4.034
- N-O: CNc1nnc([NH])o1 + [OH] (hydroxyl radical); 1.771
- C-H: [CH2]Nc1nnc(NO)o1 + [H] (hydrogen atom); 4.103
- N-H: C[N]c1nnc(NO)o1 + [H] (hydrogen atom); 3.783
- N-H: CNc1nnc([N]O)o1 + [H] (hydrogen atom); 3.282
- O-H: CNc1nnc(N[O])o1 + [H] (hydrogen atom); 3.328

CNc1nnc(S)[nH]1

- C-N: [CH3] (methyl radical) + [NH]c1nnc(S)[nH]1; 2.920
- C-N: C[NH] + Sc1nn[c][nH]1; 4.703
- C-S: CNc1nn[c][nH]1 + [SH] (sulfanyl radical); 4.001
- C-H: [CH2]Nc1nnc(S)[nH]1 + [H] (hydrogen atom); 4.047
- N-H: C[N]c1nnc(S)[nH]1 + [H] (hydrogen atom); 3.640
- S-H: CNc1nnc([S])[nH]1 + [H] (hydrogen atom); 3.219
- N-H: CNC1=NN=C(S)[N]1 + [H] (hydrogen atom); 3.329

CNc1nncc(O)n1

- C-N: [CH3] (methyl radical) + [NH]c1nncc(O)n1; 3.701
- C-N: C[NH] + Oc1cnn[c]n1; 4.754
- C-O: CNc1n[c]cnn1 + [OH] (hydroxyl radical); 4.934
- C-H: [CH2]Nc1nncc(O)n1 + [H] (hydrogen atom); 4.033
- N-H: C[N]c1nncc(O)n1 + [H] (hydrogen atom); 4.373
- C-H: CNc1nn[c]c(O)n1 + [H] (hydrogen atom); 4.792
- O-H: CNc1nncc([O])n1 + [H] (hydrogen atom); 4.144

CNc1nncnc1C#N

- C-N: [CH3] (methyl radical) + N#Cc1ncnnc1[NH]; 3.614
- C-N: C[NH] + N#Cc1[c]nncn1; 4.705
- C-C: CNc1[c]ncnn1 + [C]#N; 5.234
- C-H: [CH2]Nc1nncnc1C#N + [H] (hydrogen atom); 4.039
- N-H: C[N]c1nncnc1C#N + [H] (hydrogen atom); 4.250
- C-H: CNc1nn[c]nc1C#N + [H] (hydrogen atom); 4.880

CNc1nnnc(C)c1C(C#N)Cc1cc(NC(S)C(N)=O)sn1

- C-N: [CH3] (methyl radical) + Cc1nnnc([NH])c1C(C#N)Cc1cc(NC(S)C(N)=O)sn1; 3.650
- C-N: C[NH] + Cc1nnn[c]c1C(C#N)Cc1cc(NC(S)C(N)=O)sn1; 4.670
- C-C: CNc1nnn[c]c1C(C#N)Cc1cc(NC(S)C(N)=O)sn1 + [CH3] (methyl radical); 4.404
- C-C: CNc1[c]c(C)nnn1 + N#C[CH]Cc1cc(NC(S)C(N)=O)sn1; 4.060
- C-C: CNc1nnnc(C)c1[CH]Cc1cc(NC(S)C(N)=O)sn1 + [C]#N; 4.651
- C-C: CNc1nnnc(C)c1[CH]C#N + [CH2]c1cc(NC(S)C(N)=O)sn1; 2.729
- C-C: [CH2]C(C#N)c1c(C)nnnc1NC + NC(=O)C(S)Nc1c[c]ns1; 4.677
- C-N: CNc1nnnc(C)c1C(C#N)Cc1c[c]sn1 + [NH]C(S)C(N)=O; 4.567
- C-N: CNc1nnnc(C)c1C(C#N)Cc1cc([NH])sn1 + NC(=O)[CH]S; 2.669
- C-S: CNc1nnnc(C)c1C(C#N)Cc1cc(N[CH]C(N)=O)sn1 + [SH] (sulfanyl radical); 2.461
- C-C: CNc1nnnc(C)c1C(C#N)Cc1cc(N[CH]S)sn1 + N[C]=O; 3.404
- C-N: CNc1nnnc(C)c1C(C#N)Cc1cc(NC(S)[C]=O)sn1 + [NH2] (amino radical); 4.570
- C-H: [CH2]Nc1nnnc(C)c1C(C#N)Cc1cc(NC(S)C(N)=O)sn1 + [H] (hydrogen atom); 4.056
- N-H: C[N]c1nnnc(C)c1C(C#N)Cc1cc(NC(S)C(N)=O)sn1 + [H] (hydrogen atom); 4.240
- C-H: [CH2]c1nnnc(NC)c1C(C#N)Cc1cc(NC(S)C(N)=O)sn1 + [H] (hydrogen atom); 4.017
- C-H: CNc1nnnc(C)c1[C](C#N)Cc1cc(NC(S)C(N)=O)sn1 + [H] (hydrogen atom); 3.631
- C-H: CNc1nnnc(C)c1C(C#N)[CH]c1cc(NC(S)C(N)=O)sn1 + [H] (hydrogen atom); 4.059
- C-H: CNc1nnnc(C)c1C(C#N)Cc1[c]c(NC(S)C(N)=O)sn1 + [H] (hydrogen atom); 5.010
- N-H: CNc1nnnc(C)c1C(C#N)Cc1cc([N]C(S)C(N)=O)sn1 + [H] (hydrogen atom); 3.893
- C-H: CNc1nnnc(C)c1C(C#N)Cc1cc(N[C](S)C(N)=O)sn1 + [H] (hydrogen atom); 3.579
- S-H: CNc1nnnc(C)c1C(C#N)Cc1cc(NC([S])C(N)=O)sn1 + [H] (hydrogen atom); 3.773
- N-H: CNc1nnnc(C)c1C(C#N)Cc1cc(NC(S)C([NH])=O)sn1 + [H] (hydrogen atom); 5.045

CNc1nocc1Cl

- C-N: [CH3] (methyl radical) + [NH]c1nocc1Cl; 3.400
- C-N: C[NH] + Clc1[c]noc1; 4.772
- C-Cl: CNc1[c]con1 + [Cl] (chlorine atom); 4.405
- C-H: [CH2]Nc1nocc1Cl + [H] (hydrogen atom); 4.049
- N-H: C[N]c1nocc1Cl + [H] (hydrogen atom); 4.070
- C-H: CNc1no[c]c1Cl + [H] (hydrogen atom); 5.170

CNc1nonc1C(C)=O

- C-N: [CH3] (methyl radical) + CC(=O)c1nonc1[NH]; 3.581
- C-N: C[NH] + CC(=O)c1[c]non1; 4.972
- C-C: CNc1[c]non1 + C[C]=O (acetyl radical); 4.650
- C-C: CNc1nonc1[C]=O + [CH3] (methyl radical); 3.926
- C-H: [CH2]Nc1nonc1C(C)=O + [H] (hydrogen atom); 4.030
- N-H: C[N]c1nonc1C(C)=O + [H] (hydrogen atom); 4.333
- C-H: [CH2]C(=O)c1nonc1NC + [H] (hydrogen atom); 4.166

CNc1nsc(S)n1

- C-N: [CH3] (methyl radical) + [NH]c1nsc(S)n1; 3.453
- C-N: C[NH] + Sc1n[c]ns1; 4.719
- C-S: CNc1n[c]sn1 + [SH] (sulfanyl radical); 3.836
- C-H: [CH2]Nc1nsc(S)n1 + [H] (hydrogen atom); 4.019
- N-H: C[N]c1nsc(S)n1 + [H] (hydrogen atom); 4.134
- S-H: CNc1nsc([S])n1 + [H] (hydrogen atom); 3.485